Heats of reaction, calculated (gas phase, 298.15 K, ±3 kJ/mol)

| reaction | type | heat of reaction (kJ/mol) |
| --- | --- | --- |
| CSc1cc(Cc2ccccc2)on1 + ClCl (chlorine) = ClCSc1cc(Cc2ccccc2)on1 + Cl (hydrogen chloride) | chlorination of a saturated carbon | -104 |
| CSc1cc(N(C)C)no1 + ClCl (chlorine) = CN(C)c1cc(SCCl)on1 + Cl (hydrogen chloride) | chlorination of a saturated carbon | -108 |
| CSc1cc(NC(C)=O)no1 + C (methane) = CC (ethane) + CSc1cc(NC=O)no1 | exchange of groups with methane | 38 |
| CSc1cc(O)no1 + O[N+](=O)[O-] (nitric acid) = CSc1onc(O)c1[N+](=O)[O-] + O (water) | nitration of the aromatic ring with nitric acid | -117 |
| CSc1cc(OC(C)=O)on1 + OO (hydrogen peroxide) = CC(=O)Oc1cc(S(C)=O)no1 + O (water) | oxidation of the sulfur atom with hydrogen peroxide | -189 |
| Cc1cc(C(C)(C)C)no1 + ClCl (chlorine) = Cc1cc(C(C)(C)CCl)no1 + Cl (hydrogen chloride) | chlorination of a saturated carbon | -122 |